Conformers of O=C=C(COc1ccccc1)[C@@H]1CO1, computed (gas phase, atoms numbered as in the SMILES, hydrogens last, from a machine-learned potential, ±0.1 kcal/mol)

| conformer | shape | ΔE (kcal/mol) |
| --- | --- | --- |
| 1 | C2-C3-C4-O5 -112°; C3-C4-O5-C6 73°; C4-O5-C6-C7 12°; C2-C3-C12-C13 -30° | 0.00 |
| 2 | C2-C3-C4-O5 -107°; C3-C4-O5-C6 -174°; C4-O5-C6-C7 -3°; C2-C3-C12-C13 -32° | 0.24 |
| 3 | C2-C3-C4-O5 -117°; C3-C4-O5-C6 66°; C4-O5-C6-C7 18°; C2-C3-C12-C13 74° | 0.35 |
| 4 | C2-C3-C4-O5 -104°; C3-C4-O5-C6 -85°; C4-O5-C6-C7 178°; C2-C3-C12-C13 -43° | 0.81 |